**Torsional energies (calculated, gas phase, the rest relaxed at each angle, atoms numbered as in the SMILES, hydrogens last, machine-learned potential, ±0.4 kJ/mol)**

**N#CCCF**

C2-C3-C4-F5 angle (degrees)  torsional energy (kJ/mol)
0                            23.1
30                           13.4
60                           2.6
90                           6.9
120                          13.6
150                          6.3
180                          0.0
210                          6.3
240                          13.6
270                          6.9
300                          2.6
330                          13.4

**CS(=O)(=O)[C@@H]1NC(=O)NC1=O**

C1-S2-C5-N6 angle (degrees)  torsional energy (kJ/mol)
0                            33.5
30                           23.9
60                           9.9
90                           8.4
120                          13.6
150                          10.0
180                          0.0
210                          7.7
240                          22.3
270                          26.1
300                          23.2
330                          26.7

**O=CC=C=Cc1ccc(F)cc1**

O1-C2-C3-C4 angle (degrees)  torsional energy (kJ/mol)
0                            12.5
30                           15.4
60                           24.6
90                           32.2
120                          20.6
150                          5.5
180                          0.0
210                          5.5
240                          20.6
270                          32.2
300                          24.6
330                          15.4